**Pair of linked rings of single atoms of C and H, C12H12, computed**

Start (Å):
H 2.18 -0.07 0.03
H 1.75 1.05 -0.05
H 1.10 1.88 -0.02
H -0.06 2.06 -0.06
H -1.03 1.82 0.06
H -1.79 1.04 -0.01
H -2.07 0.05 -0.07
H -1.88 -1.05 0.03
H -1.10 -1.76 -0.02
H -0.01 -2.07 0.01
H 0.89 -1.79 0.08
H 1.74 -1.02 0.06
C 4.39 -0.05 -0.08
C 3.95 0.04 1.07
C 3.24 0.02 1.70
C 2.22 0.01 2.16
C 1.08 0.05 1.98
C 0.40 0.06 1.04
C 0.02 -0.05 -0.02
C 0.39 -0.05 -0.92
C 1.13 0.12 -1.93
C 2.25 -0.01 -2.11
C 3.16 -0.05 -1.88
C 4.06 0.07 -1.13

Relaxed: C12 and 6 H2
Energy released: 4153 kJ/mol, ±2%

**Star of single atoms of H, H20**

Start (Å):
H (-0.30, 2.30, 0.12); H (-0.49, 1.37, -0.02); H (-0.84, 0.58, 0.03); H (-1.10, -0.26, -0.02); H (-1.55, -1.08, -0.07); H (-1.73, -2.08, -0.04); H (-0.76, -1.84, -0.02); H (-0.03, -1.24, -0.06); H (0.56, -0.82, 0.01); H (1.38, -0.31, -0.08); H (2.13, 0.32, -0.03); H (2.78, 0.95, 0.04); H (1.44, 1.02, -0.05); H (0.44, 0.96, -0.10); H (-1.37, 1.00, 0.05); H (-2.28, 0.94, 0.01); H (-2.10, 0.37, -0.01); H (0.83, -1.80, -0.11); H (1.53, -2.26, 0.09); H (1.42, -1.17, 0.01)

Relaxed: 10 H2 (hydrogen)
Energy released: 25.4 eV, ±2%

**Stick-man of single atoms of F and Li, Li7F11**

Start (Å):
F 0.78 1.52 -0.08
F -0.76 1.45 -0.12
Li -1.62 -0.00 -0.03
Li -0.83 -1.43 0.07
Li 0.81 -1.53 0.07
F 0.06 -3.34 0.09
Li 0.05 -5.16 0.05
Li -0.06 -6.78 -0.07
F -3.85 -3.01 -0.12
F -2.40 -3.22 -0.01
F 2.37 -2.99 0.04
F 3.89 -2.73 -0.06
Li -2.77 -11.32 0.05
F -2.01 -9.90 0.04
F -1.30 -8.62 -0.07
F 1.25 -8.74 -0.13
Li 1.96 -9.99 0.01
F 2.86 -11.16 -0.03

Relaxed: Li7F11
Energy released: 671 kcal/mol, ±2%

Heated to 2200 K, 1.5 ps at each temperature: Li7F7 and 4 F

**Stick-man of single atoms of O, O19**

Start (Å):
O 1.35 -0.00 -0.01
O 0.70 1.09 0.08
O -0.54 1.23 -0.02
O -1.36 -0.01 -0.08
O -0.70 -1.16 -0.02
O 0.66 -1.19 0.12
O 0.01 -2.76 0.02
O 0.03 -4.21 -0.04
O 0.03 -5.43 -0.10
O -3.22 -2.17 -0.04
O -1.92 -2.41 0.10
O 1.97 -2.59 -0.14
O 3.11 -2.52 -0.08
O -2.29 -9.23 0.05
O -1.62 -8.07 0.06
O -1.01 -7.10 0.05
O 0.99 -6.96 -0.01
O 1.77 -8.14 -0.09
O 2.32 -9.21 0.03

Relaxed: O6, 3 O3 and 2 O2 (oxygen)
Energy released: 545 kcal/mol, ±2%

Heated to 2200 K, 1.5 ps at each temperature: 2 O3, 6 O2 (oxygen) and O